## Computed enthalpies of isomers (gas phase, 298.15 K, ±1.3 kJ/mol)

### C9H7ClN2

isomer: ΔH relative to the lowest isomer listed (kJ/mol)
N#C[C@H]1N[C@@H]1c1ccc(Cl)cc1: 0
N#C[C@H]1N[C@H]1c1ccc(Cl)cc1: 4

### C11H13F3N4O4

CCO[C@H]1CC[C@@H]1NC(=O)Oc1cnnc(OC(F)(F)F)n1: 0
CCO[C@H]1CC[C@H]1NC(=O)Oc1cnnc(OC(F)(F)F)n1: 4

### C4H10N2O2

CNC(=O)[C@H](N)CO: 0
CNC(=O)[C@H](N)OC: 38
N[C@H]1CN(O)CCO1: 205